Enthalpies of isomers of C12H13ClN6O3S, calculated (isolated molecules, 298.15 K, ±1.4 kJ/mol)

isomer	enthalpy above the lowest of these (kJ/mol)
CO[C@@]1(Cl)C[C@@H]1Nc1cccc(N[C@H](c2nnns2)[N+](=O)[O-])c1	7.7
CO[C@@]1(Cl)C[C@@H]1Nc1cccc(N[C@@H](c2nnns2)[N+](=O)[O-])c1	7.2
CO[C@@]1(Cl)C[C@H]1Nc1cccc(N[C@H](c2nnns2)[N+](=O)[O-])c1	2.9
CO[C@@]1(Cl)C[C@H]1Nc1cccc(N[C@@H](c2nnns2)[N+](=O)[O-])c1	0.0